Enthalpies of homolysis (computed, isolated molecules, 298.15 K, ±0.5 kcal/mol):

COC=CC(=O)CCC(=O)O:

| bond | radicals formed | enthalpy of homolysis (kcal/mol) |
| --- | --- | --- |
| C-H | COC=[C]C(=O)CCC(=O)O + [H] | 112.6 |
| C-H | CO[C]=CC(=O)CCC(=O)O + [H] | 110.5 |
| O-H | COC=CC(=O)CCC([O])=O + [H] | 110.0 |
| C-O | COC=CC(=O)CC[C]=O + [OH] | 110.0 |
| C-O | C[O] + [CH]=CC(=O)CCC(=O)O | 103.6 |
| C-C | [CH]=COC + O=[C]CCC(=O)O | 100.9 |
| C-H | [CH2]OC=CC(=O)CCC(=O)O + [H] | 99.3 |
| C-H | COC=CC(=O)C[CH]C(=O)O + [H] | 94.4 |
| C-C | [CH2]CC(=O)C=COC + O=[C]O | 94.0 |
| C-H | COC=CC(=O)[CH]CC(=O)O + [H] | 92.3 |
| C-C | COC=C[C]=O + [CH2]CC(=O)O | 83.7 |
| C-C | [CH2]C(=O)C=COC + [CH2]C(=O)O | 81.9 |
| C-O | [CH3] + [O]C=CC(=O)CCC(=O)O | 65.4 |

COC=CC(=O)COC(C)=O:

| bond | radicals formed | enthalpy of homolysis (kcal/mol) |
| --- | --- | --- |
| C-H | COC=[C]C(=O)COC(C)=O + [H] | 112.7 |
| C-H | CO[C]=CC(=O)COC(C)=O + [H] | 110.0 |
| C-O | C[O] + [CH]=CC(=O)COC(C)=O | 103.3 |
| C-C | [CH]=COC + CC(=O)OC[C]=O | 100.5 |
| C-O | COC=CC(=O)C[O] + C[C]=O | 99.5 |
| C-H | [CH2]OC=CC(=O)COC(C)=O + [H] | 99.4 |
| C-H | [CH2]C(=O)OCC(=O)C=COC + [H] | 98.8 |
| C-C | COC=CC(=O)CO[C]=O + [CH3] | 95.7 |
| C-H | COC=CC(=O)[CH]OC(C)=O + [H] | 91.4 |
| C-O | [CH2]C(=O)C=COC + CC([O])=O | 81.6 |
| C-C | COC=C[C]=O + [CH2]OC(C)=O | 80.5 |
| C-O | [CH3] + CC(=O)OCC(=O)C=C[O] | 65.9 |